Isomers (calculated, isolated molecules, 298.15 K):

C8H10SSi (±1.9 kJ/mol)

isomer: relative enthalpy (kJ/mol)
- [SiH3][C@@H]1[C@H]2[C@H](c3cccs3)[C@@H]12: 205.9
- [SiH3]C=C=CCc1cccs1: 137.2
- C#CCC[SiH2]c1cccs1: 116.5
- [SiH3]C(=S)Cc1ccccc1: 29.7
- [SiH3]c1cccc(/C=C/S)c1: 17.2
- [SiH3]CC(=S)c1ccccc1: 0.0

C4H8O2S (±0.7 kJ/mol)

- CSC/C(O)=C\O: 19.3
- CSC/C(O)=C/O: 0.0

C12H16OS (±3 kJ/mol)

- O=CC[C@H](Cc1cccs1)C1CCC1: 99.4
- COc1ccc(CC(=S)C(C)C)cc1: 58.5
- CC(C)COC(=S)Cc1ccccc1: 2.7
- CCCOC(=S)Cc1ccc(C)cc1: 0.0

C13H15NO2S (±3 kJ/mol)

- CS(=O)(=O)c1ccccc1C#C[C@H]1CCNC1: 259.8
- CN(C)c1cccc2ccc(S(C)(=O)=O)cc12: 98.3
- CN(C)c1ccc2cccc(S(C)(=O)=O)c2c1: 95.8
- CC(C)c1ccc2ccc(S(C)(=O)=O)nc2c1: 54.9
- CC(C)c1ccc2ccc(S(C)(=O)=O)cc2n1: 44.6
- CC(=O)[C@]1(C(=O)Nc2ccccc2)CCSC1: 0.0